Calculated enthalpies of isomers of C5H10OS (isolated molecules, 298.15 K, machine-learned potential, ±0.17 kcal/mol)

isomer: ΔH relative to the lowest isomer listed (kcal/mol)
- C/C=C\C[S@@](C)=O: 1.0
- C/C=C/C[S@@](C)=O: 0.0